Reaction enthalpies from bond strengths, calculated (gas phase, 298.15 K, bond dissociation enthalpies in kcal/mol, ±0.5 kcal/mol)

CC(CCN)C[N+](=O)[O-] + OO (hydrogen peroxide) → CC(CCO)C[N+](=O)[O-] + NO (hydroxylamine): ΔH -22.0 kcal/mol
  broken: C-N in CC(CCN)C[N+](=O)[O-] 85.5, O-O in OO (hydrogen peroxide) 50.1
  formed: C-O in CC(CCO)C[N+](=O)[O-] 94.0, N-O in NO (hydroxylamine) 63.6